Computed isomers (isolated molecules, 298.15 K)

C12H14F3NO2 (±1.2 kJ/mol):

| isomer | relative enthalpy (kJ/mol) |
| --- | --- |
| CC(C)(C)/C(=C\OC(F)(F)F)c1ccnc(O)c1 | 8.4 |
| CC(C)(C)/C(=C/OC(F)(F)F)c1ccnc(O)c1 | 0.0 |

C12H19N3OS (±3 kJ/mol):

| isomer | relative enthalpy (kJ/mol) |
| --- | --- |
| CS/C(=C/OCC1(C)CCC1)n1cc(C)nn1 | 196.3 |
| CS[C@@H]1CO[C@H]2C[C@]21Cc1cn(C(C)C)nn1 | 138.2 |
| C=Cn1c(CSC2CCCCC2)cnc1NO | 128.1 |
| CC(C)(CC#N)/C(=N/O)[C@@H]1CN[C@H]2CCS[C@H]21 | 89.5 |
| CC(C)(C)c1nncc(O[C@@H]2CCCCS2)n1 | 0.0 |

C10H8F2N2O3 (±1.1 kJ/mol):

| isomer | relative enthalpy (kJ/mol) |
| --- | --- |
| O=C1N[C@@H](c2ccc([N+](=O)[O-])cc2)[C@H]1C(F)F | 9.8 |
| O=C1N[C@@H](c2ccc([N+](=O)[O-])cc2)[C@@H]1C(F)F | 0.0 |

C15H17N (±1.1 kJ/mol):

| isomer | relative enthalpy (kJ/mol) |
| --- | --- |
| CC(C)(C)/C=C\C=C/c1ccc(C#N)cc1 | 28.3 |
| CC(C)(C)/C=C\C=C\c1ccc(C#N)cc1 | 17.0 |
| CC(C)(C)/C=C/C=C\c1ccc(C#N)cc1 | 9.5 |
| CC(C)(C)/C=C/C=C/c1ccc(C#N)cc1 | 0.0 |

C9H13NO (±2 kJ/mol):

| isomer | relative enthalpy (kJ/mol) |
| --- | --- |
| C=CCCNC(=O)CC#CC | 173.2 |
| C=C(/C=C/C1CC1)NC(C)=O | 144.2 |
| CCOc1c(C)cccc1N | 17.9 |
| C[C@@H](CO)c1ccc(N)cc1 | 0.0 |

C8H7N (±1.7 kJ/mol):

| isomer | relative enthalpy (kJ/mol) |
| --- | --- |
| C#Cc1cnccc1C | 17.7 |
| (4-aminophenyl)acetylene, C#Cc1ccc(N)cc1 | 0.0 |

C3H5F2NS (±0.7 kJ/mol):

| isomer | relative enthalpy (kJ/mol) |
| --- | --- |
| FC(F)C/N=C\S | 0.3 |
| FC(F)C/N=C/S | 0.0 |

C6H9FOS (±0.8 kJ/mol):

| isomer | relative enthalpy (kJ/mol) |
| --- | --- |
| C#CC[C@@H](F)C[S@](C)=O | 0.1 |
| C#CC[C@@H](F)C[S@@](C)=O | 0.0 |